Reaction enthalpies from bond strengths (calculated, isolated molecules, 298.15 K, bond dissociation enthalpies in kJ/mol, from a machine-learned potential, ±2 kJ/mol)

C#Cc1nc(C(C)C)cs1 + Cl -> C#CCl + CC(C)c1cscn1; broken C-C in C#Cc1nc(C(C)C)cs1 571, Cl-H in Cl 431; formed C-Cl in C#CCl 459, C-H in CC(C)c1cscn1 465; ΔH 1002 - 924 = 78 kJ/mol